Bond dissociation enthalpies (computed, gas phase, 298.15 K, ±2 kJ/mol)

c1ccc(SCc2nnns2)cc1

bond: radicals formed | bond dissociation enthalpy (kJ/mol)
- C-H: [c]1ccc(SCc2nnns2)cc1 + [H] | 474
- C-H: [c]1cccc(SCc2nnns2)c1 + [H] | 472
- C-H: [c]1ccccc1SCc1nnns1 + [H] | 469
- C-C: [CH2]Sc1ccccc1 + [c]1nnns1 | 421
- C-S: [c]1ccccc1 + [S]Cc1nnns1 | 370
- C-H: [CH](Sc1ccccc1)c1nnns1 + [H] | 348
- C-S: [S]c1ccccc1 + [CH2]c1nnns1 | 239

COC(=O)c1nc2ccc(C#N)cc2[nH]1

- C-C: COC(=O)c1nc2cc[c]cc2[nH]1 + [C]#N | 561
- C-H: COC(=O)c1nc2ccc(C#N)[c]c2[nH]1 + [H] | 483
- C-H: COC(=O)c1nc2[c]cc(C#N)cc2[nH]1 + [H] | 483
- C-H: COC(=O)c1nc2c[c]c(C#N)cc2[nH]1 + [H] | 481
- C-C: CO[C]=O + N#Cc1ccc2n[c][nH]c2c1 | 461
- N-H: COC(=O)C1=Nc2ccc(C#N)cc2[N]1 + [H] | 450
- C-O: C[O] + N#Cc1ccc2nc([C]=O)[nH]c2c1 | 430
- C-H: [CH2]OC(=O)c1nc2ccc(C#N)cc2[nH]1 + [H] | 417
- C-O: [CH3] + N#Cc1ccc2nc(C([O])=O)[nH]c2c1 | 382